Reaction enthalpies from bond strengths, calculated (gas phase, 298.15 K, bond dissociation enthalpies in kJ/mol, machine-learned potential, ±2 kJ/mol)

CC(C)CC(O)CF + OO (hydrogen peroxide) → O (water) + CC(C)C(O)C(O)CF
Broken: H-C in CC(C)CC(O)CF 421.7, O-O in OO (hydrogen peroxide) 209.5
Formed: H-O in O (water) 496.4, C-O in CC(C)C(O)C(O)CF 405.4
ΔH = 631.2 - 901.8 = -270.6 kJ/mol

CC(C)CC(O)CN + ClCl (chlorine) → CC(C)Cl + NCC(O)CCl
Broken: C-C in CC(C)CC(O)CN 370.3, Cl-Cl in ClCl (chlorine) 242.0
Formed: C-Cl in CC(C)Cl 356.8, C-Cl in NCC(O)CCl 357.9
ΔH = 612.3 - 714.7 = -102.4 kJ/mol